# Conformers (computed, isolated molecules, atoms numbered as in the SMILES, hydrogens last, ±0.1 kcal/mol)

## CP(C)[C@@H](CC=O)Cc1ccc(C#N)cc1

conformer	shape	relative energy (kcal/mol)
1	C1-P2-C4-C5 68°; P2-C4-C5-C6 -165°; C4-C5-C6-O7 6°; P2-C4-C8-C9 88°; C4-C8-C9-C10 59°	0.00
2	C1-P2-C4-C5 -40°; P2-C4-C5-C6 -162°; C4-C5-C6-O7 4°; P2-C4-C8-C9 76°; C4-C8-C9-C10 76°	0.27
3	C1-P2-C4-C5 174°; P2-C4-C5-C6 -148°; C4-C5-C6-O7 19°; P2-C4-C8-C9 -177°; C4-C8-C9-C10 100°	0.29
4	C1-P2-C4-C5 169°; P2-C4-C5-C6 -167°; C4-C5-C6-O7 -109°; P2-C4-C8-C9 -63°; C4-C8-C9-C10 -90°	0.66
5	C1-P2-C4-C5 41°; P2-C4-C5-C6 -89°; C4-C5-C6-O7 -8°; P2-C4-C8-C9 168°; C4-C8-C9-C10 115°	0.79

## N#CC[C@@H](CC=O)c1ccccc1

conformer	shape	relative energy (kcal/mol)
1	C2-C3-C4-C5 -57°; C3-C4-C5-C6 -68°; C4-C5-C6-O7 -2°; C3-C4-C8-C9 101°	0.00
2	C2-C3-C4-C5 59°; C3-C4-C5-C6 -166°; C4-C5-C6-O7 10°; C3-C4-C8-C9 121°	0.96
3	C2-C3-C4-C5 175°; C3-C4-C5-C6 -70°; C4-C5-C6-O7 -2°; C3-C4-C8-C9 -69°	1.35
4	C2-C3-C4-C5 -57°; C3-C4-C5-C6 -174°; C4-C5-C6-O7 109°; C3-C4-C8-C9 106°	2.28

## CC(=O)[C@@H]1CCN(CO)C1

conformer	shape	relative energy (kcal/mol)
1	C1-C2-C4-C5 -170°; C6-N7-C8-O9 174°; N7-C8-O9-H21 -55°	0.00
2	C1-C2-C4-C5 -172°; C6-N7-C8-O9 -65°; N7-C8-O9-H21 75°	0.05
3	C1-C2-C4-C5 -170°; C6-N7-C8-O9 70°; N7-C8-O9-H21 53°	0.32
4	C1-C2-C4-C5 -75°; C6-N7-C8-O9 -58°; N7-C8-O9-H21 -75°	0.41
5	C1-C2-C4-C5 -76°; C6-N7-C8-O9 70°; N7-C8-O9-H21 52°	0.46

## CCOC(=O)c1ccc(C(=O)OC)cc1

conformer	shape	relative energy (kcal/mol)
1	C1-C2-O3-C4 -179°; C2-O3-C4-O5 0°; O3-C4-C6-C7 -1°; C8-C9-C10-O11 0°; C9-C10-O12-C13 -180°	0.00
2	C1-C2-O3-C4 84°; C2-O3-C4-O5 1°; O3-C4-C6-C7 2°; C8-C9-C10-O11 0°; C9-C10-O12-C13 -180°	0.13
3	C1-C2-O3-C4 -83°; C2-O3-C4-O5 -1°; O3-C4-C6-C7 -2°; C8-C9-C10-O11 -180°; C9-C10-O12-C13 -180°	0.19

## C=Cc1cccc(CC(C)=O)c1S(=O)(=O)c1cocn1

conformer	shape	relative energy (kcal/mol)
1	C1-C2-C3-C4 39°; C6-C7-C8-C9 114°; C7-C8-C9-C10 165°; C7-C12-S13-O14 -142°; C12-S13-C16-C17 -109°	0.00
2	C1-C2-C3-C4 -40°; C6-C7-C8-C9 98°; C7-C8-C9-C10 161°; C7-C12-S13-O14 9°; C12-S13-C16-C17 129°	1.55
3	C1-C2-C3-C4 42°; C6-C7-C8-C9 71°; C7-C8-C9-C10 172°; C7-C12-S13-O14 -169°; C12-S13-C16-C17 109°	2.43
4	C1-C2-C3-C4 -51°; C6-C7-C8-C9 35°; C7-C8-C9-C10 74°; C7-C12-S13-O14 -158°; C12-S13-C16-C17 112°	3.26
5	C1-C2-C3-C4 -111°; C6-C7-C8-C9 116°; C7-C8-C9-C10 166°; C7-C12-S13-O14 -11°; C12-S13-C16-C17 -126°	4.41

## CC(C)CC(=O)SCS(C)(=O)=O

conformer	shape	relative energy (kcal/mol)
1	C1-C2-C4-C5 174°; C2-C4-C5-O6 -40°; C4-C5-S7-C8 176°; C5-S7-C8-S9 101°; S7-C8-S9-C10 -62°	0.00
2	C1-C2-C4-C5 -172°; C2-C4-C5-O6 51°; C4-C5-S7-C8 180°; C5-S7-C8-S9 99°; S7-C8-S9-C10 -63°	0.14
3	C1-C2-C4-C5 -64°; C2-C4-C5-O6 92°; C4-C5-S7-C8 178°; C5-S7-C8-S9 -100°; S7-C8-S9-C10 62°	0.33
4	C1-C2-C4-C5 -175°; C2-C4-C5-O6 62°; C4-C5-S7-C8 173°; C5-S7-C8-S9 -95°; S7-C8-S9-C10 -64°	0.99
5	C1-C2-C4-C5 62°; C2-C4-C5-O6 75°; C4-C5-S7-C8 171°; C5-S7-C8-S9 -93°; S7-C8-S9-C10 -65°	1.72